## Conformers, calculated (isolated molecules, atoms numbered as in the SMILES, hydrogens last, ±0.1 kcal/mol)

### CC(=O)Nc1ncnnc1C(=O)C(F)(F)F

| conformer | shape | relative energy (kcal/mol) |
| --- | --- | --- |
| 1 | C1-C2-N4-C5 1°; C2-N4-C5-N6 0°; N9-C10-C11-O12 180°; C10-C11-C13-F14 -61°; hydrogen bond N4-H···O12 1.92 Å | 0.00 |
| 2 | C1-C2-N4-C5 -175°; C2-N4-C5-N6 147°; N9-C10-C11-O12 123°; C10-C11-C13-F14 -152° | 1.86 |
| 3 | C1-C2-N4-C5 -177°; C2-N4-C5-N6 6°; N9-C10-C11-O12 178°; C10-C11-C13-F14 62°; hydrogen bond N4-H···O12 1.90 Å | 2.28 |

### CC(=O)Nc1ncon1

| conformer | shape | relative energy (kcal/mol) |
| --- | --- | --- |
| 1 | C1-C2-N4-C5 1°; C2-N4-C5-N6 179° | 0.00 |
| 2 | C1-C2-N4-C5 -1°; C2-N4-C5-N6 1° | 1.13 |
| 3 | C1-C2-N4-C5 -179°; C2-N4-C5-N6 180° | 2.76 |
| 4 | C1-C2-N4-C5 176°; C2-N4-C5-N6 39° | 4.04 |

### CC(=O)Nc1ncsc1S(=O)(=O)N[C@]12CCNC[C@@H]1NCN2

| conformer | shape | relative energy (kcal/mol) |
| --- | --- | --- |
| 1 | C1-C2-N4-C5 0°; C2-N4-C5-N6 -6°; S8-C9-S10-O11 -173°; C9-S10-N13-C14 95°; S10-N13-C14-C15 -67°; N13 on C14 axial; N22 on C14 equatorial; N20 on C19 equatorial; hydrogen bond N4-H···O11 2.00 Å; hydrogen bond N22-H···O11 2.27 Å | 0.00 |
| 2 | C1-C2-N4-C5 -10°; C2-N4-C5-N6 -26°; S8-C9-S10-O11 14°; C9-S10-N13-C14 -87°; S10-N13-C14-C15 -74°; N13 on C14 axial; N22 on C14 equatorial; N20 on C19 equatorial; hydrogen bond N4-H···N22 2.00 Å | 1.12 |
| 3 | C1-C2-N4-C5 -12°; C2-N4-C5-N6 -15°; S8-C9-S10-O11 24°; C9-S10-N13-C14 -93°; S10-N13-C14-C15 -81°; hydrogen bond N4-H···N22 2.13 Å; hydrogen bond N13-H···N17 2.14 Å | 2.18 |
| 4 | C1-C2-N4-C5 179°; C2-N4-C5-N6 57°; S8-C9-S10-O11 30°; C9-S10-N13-C14 -66°; S10-N13-C14-C15 -64°; N13 on C14 axial; N22 on C14 equatorial; N20 on C19 equatorial; hydrogen bond N4-H···O12 2.13 Å | 2.87 |
| 5 | C1-C2-N4-C5 -172°; C2-N4-C5-N6 -59°; S8-C9-S10-O11 -33°; C9-S10-N13-C14 49°; S10-N13-C14-C15 -99°; hydrogen bond N4-H···O12 2.08 Å; hydrogen bond N13-H···N17 2.17 Å | 3.30 |

### CC(=O)Nc1nn(B(O)O)nc1CO[C@H]1[C@@H](O)C[C@@H]1S(N)(=O)=O

| conformer | shape | relative energy (kcal/mol) |
| --- | --- | --- |
| 1 | C1-C2-N4-C5 8°; C2-N4-C5-N6 -37°; N6-N7-B8-O9 1°; N7-B8-O9-H28 -1°; N7-B8-O10-H29 0°; hydrogen bond N4-H···O22 1.85 Å; hydrogen bond N21-H···O3 1.97 Å | 0.00 |
| 2 | C1-C2-N4-C5 176°; C2-N4-C5-N6 -142°; N6-N7-B8-O9 -11°; N7-B8-O9-H28 1°; N7-B8-O10-H29 -10°; hydrogen bond O10-H···O22 1.86 Å; hydrogen bond O17-H···O14 2.23 Å; hydrogen bond N21-H···N11 2.25 Å | 3.40 |
| 3 | C1-C2-N4-C5 178°; C2-N4-C5-N6 151°; N6-N7-B8-O9 -180°; N7-B8-O9-H28 -180°; N7-B8-O10-H29 0°; hydrogen bond O10-H···N6 2.29 Å; hydrogen bond O17-H···O14 2.16 Å; hydrogen bond N21-H···O3 2.07 Å | 6.86 |
| 4 | C1-C2-N4-C5 -177°; C2-N4-C5-N6 132°; N6-N7-B8-O9 1°; N7-B8-O9-H28 -1°; N7-B8-O10-H29 0°; hydrogen bond O17-H···O3 1.87 Å | 7.42 |
| 5 | C1-C2-N4-C5 0°; C2-N4-C5-N6 19°; N6-N7-B8-O9 1°; N7-B8-O9-H28 1°; N7-B8-O10-H29 1° | 8.78 |

### CC(=O)Nc1nn(B(O)O)nc1CO[C@@H]1[C@@H](O)C[C@H]1S(N)(=O)=O

| conformer | shape | relative energy (kcal/mol) |
| --- | --- | --- |
| 1 | C1-C2-N4-C5 174°; C2-N4-C5-N6 -151°; N6-N7-B8-O9 -180°; N7-B8-O9-H28 0°; N7-B8-O10-H29 0°; hydrogen bond N21-H···O3 2.00 Å | 0.00 |
| 2 | C1-C2-N4-C5 171°; C2-N4-C5-N6 -149°; N6-N7-B8-O9 179°; N7-B8-O9-H28 180°; N7-B8-O10-H29 0°; hydrogen bond O10-H···N6 2.28 Å; hydrogen bond N21-H···O3 2.05 Å | 1.84 |
| 3 | C1-C2-N4-C5 -171°; C2-N4-C5-N6 -143°; N6-N7-B8-O9 175°; N7-B8-O9-H28 -2°; N7-B8-O10-H29 180°; hydrogen bond N21-H···N11 2.21 Å | 3.64 |
| 4 | C1-C2-N4-C5 173°; C2-N4-C5-N6 -141°; N6-N7-B8-O9 179°; N7-B8-O9-H28 0°; N7-B8-O10-H29 180°; hydrogen bond O9-H···N11 2.27 Å; hydrogen bond O17-H···O22 2.02 Å | 5.29 |
| 5 | C1-C2-N4-C5 -179°; C2-N4-C5-N6 142°; N6-N7-B8-O9 -179°; N7-B8-O9-H28 0°; N7-B8-O10-H29 -180°; hydrogen bond O9-H···N11 2.29 Å; hydrogen bond O17-H···O22 2.15 Å | 6.73 |

### CC(=O)Nc1nn[nH]c1C(F)F

| conformer | shape | relative energy (kcal/mol) |
| --- | --- | --- |
| 1 | C1-C2-N4-C5 176°; C2-N4-C5-N6 -155°; N8-C9-C10-F11 -111° | 0.00 |
| 2 | C1-C2-N4-C5 8°; C2-N4-C5-N6 40°; N8-C9-C10-F11 113° | 5.80 |
| 3 | C1-C2-N4-C5 170°; C2-N4-C5-N6 -132°; N8-C9-C10-F11 -153° | 6.85 |